## Reaction thermochemistry, calculated (isolated molecules, 298.15 K, ±0.7 kcal/mol)

reaction,type,reaction enthalpy (kcal/mol),Gibbs energy of reaction (kcal/mol)
O=C(O)N1CCC(F)C1 + ClCl (chlorine) ⇌ O=C(O)N1CCC(F)(Cl)C1 + Cl (hydrogen chloride),chlorination of a saturated carbon,-30.3,-29.5
O=C(O)N1CCC(F)C1 + CO (methanol) ⇌ COC(=O)N1CCC(F)C1 + O (water),esterification with methanol,-4.2,-3.0
CC(C)COC(=O)C(O)C1CC1 + ClCl (chlorine) ⇌ CC(C)COC(=O)C(O)C1CC1Cl + Cl (hydrogen chloride),chlorination of a saturated carbon,-28.7,-27.9
CC(C)COC(=O)C(O)C1CC1 ⇌ CC(C)COC(=O)C=C1CC1 + O (water),loss of water,19.9,7.9